Conformers, calculated (isolated molecules, atoms numbered as in the SMILES, hydrogens last, ±0.1 kcal/mol)

**CP(C)c1ccc(CC#N)o1**

conformer: shape | energy above the lowest (kcal/mol)
1: C1-P2-C4-C5 -131°; C6-C7-C8-C9 -2° | 0.00
2: C1-P2-C4-C5 -126°; C6-C7-C8-C9 118° | 0.51

**CP(C)c1ccc(CCl)o1**

1: C1-P2-C4-C5 -131°; C6-C7-C8-Cl9 -106° | 0.00
2: C1-P2-C4-C5 -130°; C6-C7-C8-Cl9 -1° | 1.10
3: C1-P2-C4-C5 -9°; C6-C7-C8-Cl9 103° | 1.13

**CP(C)c1ccc(CF)o1**

1: C1-P2-C4-C5 -131°; C6-C7-C8-F9 -104° | 0.00
2: C1-P2-C4-C5 -130°; C6-C7-C8-F9 -40° | 1.72
3: C1-P2-C4-C5 109°; C6-C7-C8-F9 4° | 2.62
4: C1-P2-C4-C5 52°; C6-C7-C8-F9 -1° | 3.46

**CP(C)c1ccc(CO)o1**

1: C1-P2-C4-C5 129°; C6-C7-C8-O9 110°; C7-C8-O9-H21 58° | 0.00
2: C1-P2-C4-C5 130°; C6-C7-C8-O9 6°; C7-C8-O9-H21 -175° | 1.50
3: C1-P2-C4-C5 52°; C6-C7-C8-O9 -115°; C7-C8-O9-H21 -58° | 2.00

**CP(C)c1ccc(Oc2ccccc2)o1**

1: C1-P2-C4-C5 126°; C6-C7-O8-C9 -118°; C7-O8-C9-C10 -167° | 0.00
2: C1-P2-C4-C5 129°; C6-C7-O8-C9 15°; C7-O8-C9-C10 59° | 0.81

**CP(C)c1ccc([Si](C)(C)C)o1**

1: C1-P2-C4-C5 130°; C6-C7-Si8-C9 121° | 0.00
2: C1-P2-C4-C5 50°; C6-C7-Si8-C9 0° | 2.24